Electron affinities of radicals, computed (isolated molecules, 298.15 K, ±1.9 kJ/mol):

radical,anion,electron affinity (kJ/mol)
[NH]C=CC=CCO,[NH-]C=CC=CCO,166
[NH]C=CC=CB(O)O,[NH-]C=CC=CB(O)O,194
NC=CC=CC[O],NC=CC=CC[O-],195
[NH]C=CC=CC(F)(F)F,[NH-]C=CC=CC(F)(F)F,210
N#CC=CC=C[NH],N#CC=CC=C[NH-],230
NC=CC=CB([O])O,NC=CC=CB([O-])O,298
[NH]C(=O)C=CC=CC=O,[NH-]C(=O)C=CC=CC=O,336